## Conformers, calculated (gas phase, atoms numbered as in the SMILES, hydrogens last, ±0.4 kJ/mol)

### CC(=O)N/C=C(/C)[S@](C)=O

| conformer | shape | ΔE (kJ/mol) |
| --- | --- | --- |
| 1 | C1-C2-N4-C5 -179°; C2-N4-C5-C6 179°; C5-C6-S8-C9 107°; hydrogen bond N4-H···O10 1.88 Å | 0.0 |
| 2 | C1-C2-N4-C5 -177°; C2-N4-C5-C6 178°; C5-C6-S8-C9 106°; hydrogen bond N4-H···O10 1.88 Å | 0.2 |
| 3 | C1-C2-N4-C5 3°; C2-N4-C5-C6 -178°; C5-C6-S8-C9 97°; hydrogen bond N4-H···O10 1.92 Å | 17.2 |
| 4 | C1-C2-N4-C5 3°; C2-N4-C5-C6 -179°; C5-C6-S8-C9 100°; hydrogen bond N4-H···O10 1.91 Å | 17.3 |
| 5 | C1-C2-N4-C5 179°; C2-N4-C5-C6 -180°; C5-C6-S8-C9 -116° | 17.6 |

### CC(=O)N/C=C(\C)[S@](C)=O

| conformer | shape | ΔE (kJ/mol) |
| --- | --- | --- |
| 1 | C1-C2-N4-C5 -177°; C2-N4-C5-C6 179°; C5-C6-S8-C9 -116° | 0.0 |
| 2 | C1-C2-N4-C5 0°; C2-N4-C5-C6 -176°; C5-C6-S8-C9 114° | 1.0 |
| 3 | C1-C2-N4-C5 0°; C2-N4-C5-C6 175°; C5-C6-S8-C9 -119° | 4.3 |
| 4 | C1-C2-N4-C5 178°; C2-N4-C5-C6 -177°; C5-C6-S8-C9 115° | 4.5 |
| 5 | C1-C2-N4-C5 172°; C2-N4-C5-C6 49°; C5-C6-S8-C9 114° | 8.5 |